# Conformers of CO[C@]1(F)Cc2nnsc2[C@@H](NC[C@@H]2CCc3nc[nH]c32)C1, computed (gas phase, atoms numbered as in the SMILES, hydrogens last, from a machine-learned potential, ±0.004 eV)

conformer,shape,ΔE (eV)
1,C1-O2-C3-F4 67°; C10-C11-N12-C13 -75°; C11-N12-C13-C14 -174°; N12-C13-C14-C15 177°,0.000
2,C1-O2-C3-F4 65°; C10-C11-N12-C13 -68°; C11-N12-C13-C14 179°; N12-C13-C14-C15 56°,0.017
3,C1-O2-C3-F4 -63°; C10-C11-N12-C13 -68°; C11-N12-C13-C14 -168°; N12-C13-C14-C15 177°,0.024
4,C1-O2-C3-F4 -62°; C10-C11-N12-C13 -76°; C11-N12-C13-C14 -176°; N12-C13-C14-C15 176°,0.025
5,C1-O2-C3-F4 67°; C10-C11-N12-C13 -171°; C11-N12-C13-C14 178°; N12-C13-C14-C15 -61°,0.077